## Computed bond lengths and angles (isolated molecules, atoms numbered as in the SMILES, hydrogens last)

### C[C@@H](CB(O)O)n1ncc([P@](C)COc2cncn2C(F)(F)F)n1

{"bond": "C1-C2", "length_angstrom": 1.520}
{"bond": "C2-C3", "length_angstrom": 1.523}
{"bond": "C3-B4", "length_angstrom": 1.577}
{"bond": "B4-O5", "length_angstrom": 1.362}
{"bond": "B4-O6", "length_angstrom": 1.366}
{"bond": "C2-N7", "length_angstrom": 1.470}
{"bond": "N7:N8", "length_angstrom": 1.323}
{"bond": "N8:C9", "length_angstrom": 1.335}
{"bond": "C9:C10", "length_angstrom": 1.401}
{"bond": "C10-P11", "length_angstrom": 1.807}
{"bond": "P11-C12", "length_angstrom": 1.835}
{"bond": "P11-C13", "length_angstrom": 1.852}
{"bond": "C13-O14", "length_angstrom": 1.438}
{"bond": "O14-C15", "length_angstrom": 1.335}
{"bond": "C15:C16", "length_angstrom": 1.362}
{"bond": "C16:N17", "length_angstrom": 1.390}
{"bond": "N17:C18", "length_angstrom": 1.300}
{"bond": "C18:N19", "length_angstrom": 1.378}
{"bond": "N19-C20", "length_angstrom": 1.416}
{"bond": "C20-F21", "length_angstrom": 1.329}
{"bond": "C20-F22", "length_angstrom": 1.326}
{"bond": "C20-F23", "length_angstrom": 1.325}
{"bond": "C10:N24", "length_angstrom": 1.345}
{"bond": "N24:N7", "length_angstrom": 1.318}
{"bond": "N19:C15", "length_angstrom": 1.384}
{"bond": "C1-H25", "length_angstrom": 1.089}
{"bond": "C1-H26", "length_angstrom": 1.089}
{"bond": "C1-H27", "length_angstrom": 1.089}
{"bond": "C2-H28", "length_angstrom": 1.088}
{"bond": "C3-H29", "length_angstrom": 1.094}
{"bond": "C3-H30", "length_angstrom": 1.090}
{"bond": "O5-H31", "length_angstrom": 0.967}
{"bond": "O6-H32", "length_angstrom": 0.959}
{"bond": "C9-H33", "length_angstrom": 1.076}
{"bond": "C12-H34", "length_angstrom": 1.089}
{"bond": "C12-H35", "length_angstrom": 1.089}
{"bond": "C12-H36", "length_angstrom": 1.089}
{"bond": "C13-H37", "length_angstrom": 1.090}
{"bond": "C13-H38", "length_angstrom": 1.090}
{"bond": "C16-H39", "length_angstrom": 1.074}
{"bond": "C18-H40", "length_angstrom": 1.074}

{"angle": "C1-C2-C3", "value_degrees": 113.3}
{"angle": "C1-C2-N7", "value_degrees": 108.9}
{"angle": "C3-C2-N7", "value_degrees": 109.9}
{"angle": "C2-C3-B4", "value_degrees": 112.4}
{"angle": "C3-B4-O5", "value_degrees": 117.8}
{"angle": "C3-B4-O6", "value_degrees": 118.8}
{"angle": "O5-B4-O6", "value_degrees": 123.4}
{"angle": "C2-N7-N8", "value_degrees": 122.4}
{"angle": "C2-N7-N24", "value_degrees": 121.7}
{"angle": "N8-N7-N24", "value_degrees": 115.7}
{"angle": "N7-N8-C9", "value_degrees": 103.7}
{"angle": "N8-C9-C10", "value_degrees": 108.9}
{"angle": "C9-C10-P11", "value_degrees": 132.6}
{"angle": "C9-C10-N24", "value_degrees": 107.5}

### C[C@@H](CB(O)OC(N)=O)[C@@H]1CCC[C@@H](Oc2nnc[nH]2)SC1

{"bond": "C1-C2", "length_angstrom": 1.529}
{"bond": "C2-C3", "length_angstrom": 1.545}
{"bond": "C3-B4", "length_angstrom": 1.570}
{"bond": "B4-O5", "length_angstrom": 1.343}
{"bond": "B4-O6", "length_angstrom": 1.412}
{"bond": "O6-C7", "length_angstrom": 1.350}
{"bond": "C7-N8", "length_angstrom": 1.347}
{"bond": "C7=O9", "length_angstrom": 1.215}
{"bond": "C2-C10", "length_angstrom": 1.542}
{"bond": "C10-C11", "length_angstrom": 1.533}
{"bond": "C11-C12", "length_angstrom": 1.535}
{"bond": "C12-C13", "length_angstrom": 1.529}
{"bond": "C13-C14", "length_angstrom": 1.509}
{"bond": "C14-O15", "length_angstrom": 1.434}
{"bond": "O15-C16", "length_angstrom": 1.336}
{"bond": "C16:N17", "length_angstrom": 1.300}
{"bond": "N17:N18", "length_angstrom": 1.394}
{"bond": "N18:C19", "length_angstrom": 1.300}
{"bond": "C19:N20", "length_angstrom": 1.369}
{"bond": "C14-S21", "length_angstrom": 1.819}
{"bond": "S21-C22", "length_angstrom": 1.808}
{"bond": "C22-C10", "length_angstrom": 1.536}
{"bond": "N20:C16", "length_angstrom": 1.356}
{"bond": "C1-H23", "length_angstrom": 1.090}
{"bond": "C1-H24", "length_angstrom": 1.089}
{"bond": "C1-H25", "length_angstrom": 1.091}
{"bond": "C2-H26", "length_angstrom": 1.096}
{"bond": "C3-H27", "length_angstrom": 1.094}
{"bond": "C3-H28", "length_angstrom": 1.090}
{"bond": "O5-H29", "length_angstrom": 0.972}
{"bond": "N8-H30", "length_angstrom": 1.000}
{"bond": "N8-H31", "length_angstrom": 1.001}
{"bond": "C10-H32", "length_angstrom": 1.098}
{"bond": "C11-H33", "length_angstrom": 1.088}
{"bond": "C11-H34", "length_angstrom": 1.091}
{"bond": "C12-H35", "length_angstrom": 1.094}
{"bond": "C12-H36", "length_angstrom": 1.090}
{"bond": "C13-H37", "length_angstrom": 1.092}
{"bond": "C13-H38", "length_angstrom": 1.093}
{"bond": "C14-H39", "length_angstrom": 1.091}
{"bond": "C19-H40", "length_angstrom": 1.075}
{"bond": "N20-H41", "length_angstrom": 1.003}
{"bond": "C22-H42", "length_angstrom": 1.093}
{"bond": "C22-H43", "length_angstrom": 1.088}

{"angle": "C1-C2-C3", "value_degrees": 110.6}
{"angle": "C1-C2-C10", "value_degrees": 111.4}
{"angle": "C3-C2-C10", "value_degrees": 112.5}
{"angle": "C2-C3-B4", "value_degrees": 115.0}
{"angle": "C3-B4-O5", "value_degrees": 121.8}
{"angle": "C3-B4-O6", "value_degrees": 116.7}
{"angle": "O5-B4-O6", "value_degrees": 121.5}
{"angle": "B4-O6-C7", "value_degrees": 123.0}
{"angle": "O6-C7-N8", "value_degrees": 110.7}
{"angle": "O6-C7-O9", "value_degrees": 125.1}
{"angle": "N8-C7-O9", "value_degrees": 124.2}
{"angle": "C2-C10-C11", "value_degrees": 113.3}
{"angle": "C2-C10-C22", "value_degrees": 109.2}
{"angle": "C11-C10-C22", "value_degrees": 113.0}

### C[C@@H](CB(O)OC(N)=O)[C@@H]1CCC[C@H](Oc2nnc[nH]2)SC1

{"bond": "C1-C2", "length_angstrom": 1.527}
{"bond": "C2-C3", "length_angstrom": 1.543}
{"bond": "C3-B4", "length_angstrom": 1.569}
{"bond": "B4-O5", "length_angstrom": 1.343}
{"bond": "B4-O6", "length_angstrom": 1.405}
{"bond": "O6-C7", "length_angstrom": 1.353}
{"bond": "C7-N8", "length_angstrom": 1.346}
{"bond": "C7=O9", "length_angstrom": 1.216}
{"bond": "C2-C10", "length_angstrom": 1.545}
{"bond": "C10-C11", "length_angstrom": 1.533}
{"bond": "C11-C12", "length_angstrom": 1.527}
{"bond": "C12-C13", "length_angstrom": 1.531}
{"bond": "C13-C14", "length_angstrom": 1.522}
{"bond": "C14-O15", "length_angstrom": 1.453}
{"bond": "O15-C16", "length_angstrom": 1.331}
{"bond": "C16:N17", "length_angstrom": 1.301}
{"bond": "N17:N18", "length_angstrom": 1.395}
{"bond": "N18:C19", "length_angstrom": 1.299}
{"bond": "C19:N20", "length_angstrom": 1.370}
{"bond": "C14-S21", "length_angstrom": 1.789}
{"bond": "S21-C22", "length_angstrom": 1.814}
{"bond": "C22-C10", "length_angstrom": 1.532}
{"bond": "N20:C16", "length_angstrom": 1.357}
{"bond": "C1-H23", "length_angstrom": 1.089}
{"bond": "C1-H24", "length_angstrom": 1.089}
{"bond": "C1-H25", "length_angstrom": 1.091}
{"bond": "C2-H26", "length_angstrom": 1.095}
{"bond": "C3-H27", "length_angstrom": 1.092}
{"bond": "C3-H28", "length_angstrom": 1.094}
{"bond": "O5-H29", "length_angstrom": 0.972}
{"bond": "N8-H30", "length_angstrom": 1.001}
{"bond": "N8-H31", "length_angstrom": 1.007}
{"bond": "C10-H32", "length_angstrom": 1.092}
{"bond": "C11-H33", "length_angstrom": 1.093}
{"bond": "C11-H34", "length_angstrom": 1.092}
{"bond": "C12-H35", "length_angstrom": 1.090}
{"bond": "C12-H36", "length_angstrom": 1.091}
{"bond": "C13-H37", "length_angstrom": 1.092}
{"bond": "C13-H38", "length_angstrom": 1.090}
{"bond": "C14-H39", "length_angstrom": 1.091}
{"bond": "C19-H40", "length_angstrom": 1.075}
{"bond": "N20-H41", "length_angstrom": 1.003}
{"bond": "C22-H42", "length_angstrom": 1.091}
{"bond": "C22-H43", "length_angstrom": 1.090}

{"angle": "C1-C2-C3", "value_degrees": 109.1}
{"angle": "C1-C2-C10", "value_degrees": 112.8}
{"angle": "C3-C2-C10", "value_degrees": 113.4}
{"angle": "C2-C3-B4", "value_degrees": 114.6}
{"angle": "C3-B4-O5", "value_degrees": 122.5}
{"angle": "C3-B4-O6", "value_degrees": 115.4}
{"angle": "O5-B4-O6", "value_degrees": 122.1}
{"angle": "B4-O6-C7", "value_degrees": 123.1}
{"angle": "O6-C7-N8", "value_degrees": 110.4}
{"angle": "O6-C7-O9", "value_degrees": 124.5}
{"angle": "N8-C7-O9", "value_degrees": 125.2}
{"angle": "C2-C10-C11", "value_degrees": 110.2}
{"angle": "C2-C10-C22", "value_degrees": 112.1}
{"angle": "C11-C10-C22", "value_degrees": 113.1}

### C[C@@H](CB(O)OC(N)=O)[C@H]1CCC[C@@H](Oc2nnc[nH]2)SC1

{"bond": "C1-C2", "length_angstrom": 1.527}
{"bond": "C2-C3", "length_angstrom": 1.536}
{"bond": "C3-B4", "length_angstrom": 1.567}
{"bond": "B4-O5", "length_angstrom": 1.341}
{"bond": "B4-O6", "length_angstrom": 1.413}
{"bond": "O6-C7", "length_angstrom": 1.350}
{"bond": "C7-N8", "length_angstrom": 1.346}
{"bond": "C7=O9", "length_angstrom": 1.215}
{"bond": "C2-C10", "length_angstrom": 1.539}
{"bond": "C10-C11", "length_angstrom": 1.530}
{"bond": "C11-C12", "length_angstrom": 1.527}
{"bond": "C12-C13", "length_angstrom": 1.528}
{"bond": "C13-C14", "length_angstrom": 1.517}
{"bond": "C14-O15", "length_angstrom": 1.455}
{"bond": "O15-C16", "length_angstrom": 1.331}
{"bond": "C16:N17", "length_angstrom": 1.302}
{"bond": "N17:N18", "length_angstrom": 1.396}
{"bond": "N18:C19", "length_angstrom": 1.299}
{"bond": "C19:N20", "length_angstrom": 1.370}
{"bond": "C14-S21", "length_angstrom": 1.808}
{"bond": "S21-C22", "length_angstrom": 1.807}
{"bond": "C22-C10", "length_angstrom": 1.547}
{"bond": "N20:C16", "length_angstrom": 1.358}
{"bond": "C1-H23", "length_angstrom": 1.092}
{"bond": "C1-H24", "length_angstrom": 1.088}
{"bond": "C1-H25", "length_angstrom": 1.091}
{"bond": "C2-H26", "length_angstrom": 1.096}
{"bond": "C3-H27", "length_angstrom": 1.095}
{"bond": "C3-H28", "length_angstrom": 1.093}
{"bond": "O5-H29", "length_angstrom": 0.972}
{"bond": "N8-H30", "length_angstrom": 1.000}
{"bond": "N8-H31", "length_angstrom": 1.001}
{"bond": "C10-H32", "length_angstrom": 1.096}
{"bond": "C11-H33", "length_angstrom": 1.090}
{"bond": "C11-H34", "length_angstrom": 1.090}
{"bond": "C12-H35", "length_angstrom": 1.092}
{"bond": "C12-H36", "length_angstrom": 1.092}
{"bond": "C13-H37", "length_angstrom": 1.090}
{"bond": "C13-H38", "length_angstrom": 1.091}
{"bond": "C14-H39", "length_angstrom": 1.090}
{"bond": "C19-H40", "length_angstrom": 1.075}
{"bond": "N20-H41", "length_angstrom": 1.003}
{"bond": "C22-H42", "length_angstrom": 1.089}
{"bond": "C22-H43", "length_angstrom": 1.090}

{"angle": "C1-C2-C3", "value_degrees": 109.3}
{"angle": "C1-C2-C10", "value_degrees": 112.1}
{"angle": "C3-C2-C10", "value_degrees": 111.3}
{"angle": "C2-C3-B4", "value_degrees": 114.3}
{"angle": "C3-B4-O5", "value_degrees": 122.5}
{"angle": "C3-B4-O6", "value_degrees": 115.5}
{"angle": "O5-B4-O6", "value_degrees": 121.9}
{"angle": "B4-O6-C7", "value_degrees": 122.9}
{"angle": "O6-C7-N8", "value_degrees": 110.9}
{"angle": "O6-C7-O9", "value_degrees": 125.0}
{"angle": "N8-C7-O9", "value_degrees": 124.2}
{"angle": "C2-C10-C11", "value_degrees": 113.6}
{"angle": "C2-C10-C22", "value_degrees": 109.5}
{"angle": "C11-C10-C22", "value_degrees": 113.1}

### C[C@@](CBr)(CC(=O)c1nnn[nH]1)c1cnnc(/C=N/O)c1

{"bond": "C1-C2", "length_angstrom": 1.539}
{"bond": "C2-C3", "length_angstrom": 1.531}
{"bond": "C3-Br4", "length_angstrom": 1.946}
{"bond": "C2-C5", "length_angstrom": 1.529}
{"bond": "C5-C6", "length_angstrom": 1.502}
{"bond": "C6=O7", "length_angstrom": 1.213}
{"bond": "C6-C8", "length_angstrom": 1.484}
{"bond": "C8:N9", "length_angstrom": 1.315}
{"bond": "N9:N10", "length_angstrom": 1.357}
{"bond": "N10:N11", "length_angstrom": 1.295}
{"bond": "N11:N12", "length_angstrom": 1.335}
{"bond": "C2-C13", "length_angstrom": 1.523}
{"bond": "C13:C14", "length_angstrom": 1.407}
{"bond": "C14:N15", "length_angstrom": 1.324}
{"bond": "N15:N16", "length_angstrom": 1.334}
{"bond": "N16:C17", "length_angstrom": 1.330}
{"bond": "C17-C18", "length_angstrom": 1.465}
{"bond": "C18=N19", "length_angstrom": 1.276}
{"bond": "N19-O20", "length_angstrom": 1.389}
{"bond": "C17:C21", "length_angstrom": 1.403}
{"bond": "N12:C8", "length_angstrom": 1.339}
{"bond": "C21:C13", "length_angstrom": 1.374}
{"bond": "C1-H22", "length_angstrom": 1.090}
{"bond": "C1-H23", "length_angstrom": 1.089}
{"bond": "C1-H24", "length_angstrom": 1.087}
{"bond": "C3-H25", "length_angstrom": 1.083}
{"bond": "C3-H26", "length_angstrom": 1.085}
{"bond": "C5-H27", "length_angstrom": 1.094}
{"bond": "C5-H28", "length_angstrom": 1.093}
{"bond": "N12-H29", "length_angstrom": 1.006}
{"bond": "C14-H30", "length_angstrom": 1.082}
{"bond": "C18-H31", "length_angstrom": 1.085}
{"bond": "O20-H32", "length_angstrom": 0.960}
{"bond": "C21-H33", "length_angstrom": 1.079}

{"angle": "C1-C2-C3", "value_degrees": 107.3}
{"angle": "C1-C2-C5", "value_degrees": 110.0}
{"angle": "C1-C2-C13", "value_degrees": 108.5}
{"angle": "C3-C2-C5", "value_degrees": 111.7}
{"angle": "C3-C2-C13", "value_degrees": 109.6}
{"angle": "C5-C2-C13", "value_degrees": 109.7}
{"angle": "C2-C3-Br4", "value_degrees": 112.9}
{"angle": "C2-C5-C6", "value_degrees": 117.1}
{"angle": "C5-C6-O7", "value_degrees": 126.9}
{"angle": "C5-C6-C8", "value_degrees": 115.0}
{"angle": "O7-C6-C8", "value_degrees": 118.1}
{"angle": "C6-C8-N9", "value_degrees": 128.4}
{"angle": "C6-C8-N12", "value_degrees": 123.2}
{"angle": "N9-C8-N12", "value_degrees": 108.4}